**Conformers (computed, gas phase, atoms numbered as in the SMILES, hydrogens last, from a machine-learned potential, ±0.1 kcal/mol)**

OC[C@@H](CBr)n1nnc(C(F)F)n1

| conformer | shape | energy above the lowest (kcal/mol) |
| --- | --- | --- |
| 1 | H14-O1-C2-C3 -73°; O1-C2-C3-C4 -51°; C2-C3-C4-Br5 -70°; C2-C3-N6-N7 -19°; N8-C9-C10-F11 -126°; hydrogen bond O1-H···N7 2.19 Å | 0.00 |
| 2 | H14-O1-C2-C3 -63°; O1-C2-C3-C4 -48°; C2-C3-C4-Br5 -68°; C2-C3-N6-N7 138°; N8-C9-C10-F11 -124°; hydrogen bond O1-H···N13 2.18 Å | 0.02 |
| 3 | H14-O1-C2-C3 -59°; O1-C2-C3-C4 -49°; C2-C3-C4-Br5 -175°; C2-C3-N6-N7 124°; N8-C9-C10-F11 -119°; hydrogen bond O1-H···N13 2.22 Å | 0.05 |
| 4 | H14-O1-C2-C3 78°; O1-C2-C3-C4 171°; C2-C3-C4-Br5 62°; C2-C3-N6-N7 -2°; N8-C9-C10-F11 -126°; hydrogen bond O1-H···N7 2.26 Å | 0.29 |
| 5 | H14-O1-C2-C3 -60°; O1-C2-C3-C4 -49°; C2-C3-C4-Br5 -176°; C2-C3-N6-N7 -54°; N8-C9-C10-F11 66°; hydrogen bond O1-H···N7 2.20 Å | 1.01 |

OC[C@@H](C[C@@H]([C@@H]1CCCN1)[C@H](O)B(O)O)c1ccc(C(F)F)cn1

| conformer | shape | energy above the lowest (kcal/mol) |
| --- | --- | --- |
| 1 | H25-O1-C2-C3 73°; O1-C2-C3-C4 -175°; C2-C3-C4-C5 -171°; C3-C4-C5-C6 114°; C4-C5-C6-C7 -62°; hydrogen bond O12-H···N10 1.82 Å; hydrogen bond O14-H···O12 2.05 Å | 0.00 |
| 2 | H25-O1-C2-C3 72°; O1-C2-C3-C4 -46°; C2-C3-C4-C5 -63°; C3-C4-C5-C6 133°; C4-C5-C6-C7 58°; hydrogen bond O1-H···N10 1.90 Å; hydrogen bond O12-H···O14 2.16 Å | 2.11 |
| 3 | H25-O1-C2-C3 73°; O1-C2-C3-C4 174°; C2-C3-C4-C5 88°; C3-C4-C5-C6 178°; C4-C5-C6-C7 -57°; hydrogen bond O1-H···N24 2.21 Å; hydrogen bond O12-H···O14 2.12 Å | 3.33 |
| 4 | H25-O1-C2-C3 78°; O1-C2-C3-C4 -52°; C2-C3-C4-C5 -63°; C3-C4-C5-C6 180°; C4-C5-C6-C7 -59°; hydrogen bond O12-H···O14 2.15 Å | 6.49 |
| 5 | H25-O1-C2-C3 180°; O1-C2-C3-C4 56°; C2-C3-C4-C5 47°; C3-C4-C5-C6 61°; C4-C5-C6-C7 171°; hydrogen bond N10-H···O12 2.18 Å; hydrogen bond O12-H···O14 2.19 Å | 7.98 |

OC[C@@H](C[C@H]([C@@H]1CCCN1)[C@H](O)B(O)O)c1ccc(C(F)F)cn1

| conformer | shape | energy above the lowest (kcal/mol) |
| --- | --- | --- |
| 1 | H25-O1-C2-C3 88°; O1-C2-C3-C4 -50°; C2-C3-C4-C5 -103°; C3-C4-C5-C6 53°; C4-C5-C6-C7 175°; hydrogen bond O12-H···N24 1.98 Å; hydrogen bond O14-H···O12 2.26 Å | 0.00 |
| 2 | H25-O1-C2-C3 -70°; O1-C2-C3-C4 175°; C2-C3-C4-C5 179°; C3-C4-C5-C6 179°; C4-C5-C6-C7 173°; hydrogen bond O14-H···O12 2.14 Å | 3.00 |
| 3 | H25-O1-C2-C3 56°; O1-C2-C3-C4 61°; C2-C3-C4-C5 -161°; C3-C4-C5-C6 -148°; C4-C5-C6-C7 -175°; hydrogen bond O15-H···O12 2.18 Å | 3.20 |